Conformers (calculated, isolated molecules, atoms numbered as in the SMILES, hydrogens last, ±0.1 kcal/mol)

O=C(c1cnc[nH]1)n1c(B(O)O)cnc1S(=O)(=O)C[N+](=O)[O-]:

conformer: shape | relative energy (kcal/mol)
1: O1-C2-C3-C4 168°; O1-C2-N8-C9 -55°; N8-C9-B10-O11 -27°; C9-B10-O11-H26 179°; C9-B10-O12-H27 -8° | 0.00
2: O1-C2-C3-C4 9°; O1-C2-N8-C9 -88°; N8-C9-B10-O11 -2°; C9-B10-O11-H26 179°; C9-B10-O12-H27 -180°; hydrogen bond N7-H···O21 2.03 Å | 1.52
3: O1-C2-C3-C4 169°; O1-C2-N8-C9 -58°; N8-C9-B10-O11 -16°; C9-B10-O11-H26 179°; C9-B10-O12-H27 176° | 2.10
4: O1-C2-C3-C4 169°; O1-C2-N8-C9 -72°; N8-C9-B10-O11 168°; C9-B10-O11-H26 -5°; C9-B10-O12-H27 179° | 2.16

O=C(c1cncc(CCO)c1)n1cncc1OC(F)(F)F:

1: O1-C2-C3-C4 -33°; C6-C7-C8-C9 -109°; C7-C8-C9-O10 -68°; C8-C9-O10-H28 176°; O1-C2-N12-C13 -27° | 0.00
2: O1-C2-C3-C4 -35°; C6-C7-C8-C9 -102°; C7-C8-C9-O10 63°; C8-C9-O10-H28 -75°; O1-C2-N12-C13 -26° | 0.83
3: O1-C2-C3-C4 -140°; C6-C7-C8-C9 -85°; C7-C8-C9-O10 -62°; C8-C9-O10-H28 72°; O1-C2-N12-C13 27° | 1.35
4: O1-C2-C3-C4 34°; C6-C7-C8-C9 -85°; C7-C8-C9-O10 -62°; C8-C9-O10-H28 72°; O1-C2-N12-C13 27° | 1.51
5: O1-C2-C3-C4 31°; C6-C7-C8-C9 -102°; C7-C8-C9-O10 -65°; C8-C9-O10-H28 177°; O1-C2-N12-C13 -146° | 1.83

O=C(c1cncc2nnsc12)[C@H](COc1nnc(S)[nH]1)C(F)(F)F:

1: O1-C2-C3-C4 -176°; O1-C2-C12-C13 90°; C2-C12-C13-O14 176°; C12-C13-O14-C15 -72°; C13-O14-C15-N16 -2° | 0.00
2: O1-C2-C3-C4 175°; O1-C2-C12-C13 90°; C2-C12-C13-O14 -52°; C12-C13-O14-C15 85°; C13-O14-C15-N16 16° | 0.55
3: O1-C2-C3-C4 -179°; O1-C2-C12-C13 33°; C2-C12-C13-O14 -179°; C12-C13-O14-C15 -70°; C13-O14-C15-N16 -1° | 0.71
4: O1-C2-C3-C4 -180°; O1-C2-C12-C13 38°; C2-C12-C13-O14 59°; C12-C13-O14-C15 73°; C13-O14-C15-N16 -6° | 0.75
5: O1-C2-C3-C4 177°; O1-C2-C12-C13 30°; C2-C12-C13-O14 80°; C12-C13-O14-C15 -53°; C13-O14-C15-N16 86° | 2.19